**Calculated conformers of CS/C=N/CC(C)(C)C (gas phase, atoms numbered as in the SMILES, hydrogens last, machine-learned potential, ±0.4 kJ/mol)**

conformer,shape,relative energy (kJ/mol)
1,C1-S2-C3-N4 0°; C3-N4-C5-C6 -122°; N4-C5-C6-C7 -180°,0.0
2,C1-S2-C3-N4 -177°; C3-N4-C5-C6 -123°; N4-C5-C6-C7 60°,13.4
3,C1-S2-C3-N4 -179°; C3-N4-C5-C6 177°; N4-C5-C6-C7 -60°,20.4